# Calculated isomers (isolated molecules, 298.15 K)

## C8H12O3 (±0.9 kJ/mol)

{"isomer": "COC(=O)/C=C(\\O)CC1CC1", "relative_enthalpy_kj_per_mol": 0.0}
{"isomer": "COC(=O)/C=C(/O)CC1CC1", "relative_enthalpy_kj_per_mol": 34.3}

## C8H8F3NO3S (±3 kJ/mol)

{"isomer": "O=S(=O)(NCC(F)(F)F)c1cccc(O)c1", "relative_enthalpy_kj_per_mol": 0.0}
{"isomer": "O=S(=O)(NCO)c1cccc(C(F)(F)F)c1", "relative_enthalpy_kj_per_mol": 2.6}
{"isomer": "CS(=O)(=O)c1cc(C(F)(F)F)cc(CO)n1", "relative_enthalpy_kj_per_mol": 36.8}
{"isomer": "COc1cc(C(F)(F)F)cc(S(C)(=O)=O)n1", "relative_enthalpy_kj_per_mol": 38.5}

## C18H23NO2 (±1.3 kJ/mol)

{"isomer": "C#C[C@@H]1CC[C@H](C(=O)OC)N(CCCc2ccccc2)C1", "relative_enthalpy_kj_per_mol": 0.0}
{"isomer": "C#C[C@@H]1CC[C@@H](C(=O)OC)N(CCCc2ccccc2)C1", "relative_enthalpy_kj_per_mol": 4.7}

## C7H13NO3 (±0.9 kJ/mol)

{"isomer": "CO/C(CCO)=N/C[C@@H]1CO1", "relative_enthalpy_kj_per_mol": 0.0}
{"isomer": "CO/C(CCO)=N\\C[C@@H]1CO1", "relative_enthalpy_kj_per_mol": 7.6}

## C5H8BNO5 (±0.9 kJ/mol)

{"isomer": "C=CO[C@@H](/C=C\\B(O)O)[N+](=O)[O-]", "relative_enthalpy_kj_per_mol": 0.0}
{"isomer": "C=CO[C@@H](/C=C/B(O)O)[N+](=O)[O-]", "relative_enthalpy_kj_per_mol": 10.5}

## C12H13FO (±1 kJ/mol)

{"isomer": "C=C[C@@H](O/C=C/CF)c1ccccc1", "relative_enthalpy_kj_per_mol": 0.0}
{"isomer": "C=C[C@@H](O/C=C\\CF)c1ccccc1", "relative_enthalpy_kj_per_mol": 4.4}